## Conformers (computed, isolated molecules, atoms numbered as in the SMILES, hydrogens last, ±0.4 kJ/mol)

### COC(=O)[C@H]1C[C@H]1NC(=O)c1ccccc1

{"conformer": "1", "shape": "C1-O2-C3-O4 -1°; O2-C3-C5-C6 153°; C6-C7-N8-C9 -158°; C7-N8-C9-O10 9°; N8-C9-C11-C12 22°; hydrogen bond N8-H···O4 2.14 Å", "energy_above_the_lowest_kj_per_mol": 0.00}
{"conformer": "2", "shape": "C1-O2-C3-O4 0°; O2-C3-C5-C6 149°; C6-C7-N8-C9 -144°; C7-N8-C9-O10 5°; N8-C9-C11-C12 21°; hydrogen bond N8-H···O4 2.10 Å", "energy_above_the_lowest_kj_per_mol": 0.18}
{"conformer": "3", "shape": "C1-O2-C3-O4 0°; O2-C3-C5-C6 148°; C6-C7-N8-C9 -146°; C7-N8-C9-O10 4°; N8-C9-C11-C12 -7°; hydrogen bond N8-H···O4 2.06 Å", "energy_above_the_lowest_kj_per_mol": 0.73}
{"conformer": "4", "shape": "C1-O2-C3-O4 1°; O2-C3-C5-C6 -26°; C6-C7-N8-C9 -176°; C7-N8-C9-O10 8°; N8-C9-C11-C12 159°", "energy_above_the_lowest_kj_per_mol": 13.62}
{"conformer": "5", "shape": "C1-O2-C3-O4 0°; O2-C3-C5-C6 -30°; C6-C7-N8-C9 -138°; C7-N8-C9-O10 2°; N8-C9-C11-C12 -159°", "energy_above_the_lowest_kj_per_mol": 13.77}

### COC(=O)[C@H]1C[C@@H]1NC(=O)c1ccccc1

{"conformer": "1", "shape": "C1-O2-C3-O4 -1°; O2-C3-C5-C6 150°; C6-C7-N8-C9 -150°; C7-N8-C9-O10 7°; N8-C9-C11-C12 -21°", "energy_above_the_lowest_kj_per_mol": 0.00}
{"conformer": "2", "shape": "C1-O2-C3-O4 0°; O2-C3-C5-C6 -31°; C6-C7-N8-C9 75°; C7-N8-C9-O10 -6°; N8-C9-C11-C12 -159°", "energy_above_the_lowest_kj_per_mol": 6.56}
{"conformer": "3", "shape": "C1-O2-C3-O4 2°; O2-C3-C5-C6 -36°; C6-C7-N8-C9 -151°; C7-N8-C9-O10 4°; N8-C9-C11-C12 -156°", "energy_above_the_lowest_kj_per_mol": 7.95}
{"conformer": "4", "shape": "C1-O2-C3-O4 -2°; O2-C3-C5-C6 149°; C6-C7-N8-C9 -123°; C7-N8-C9-O10 168°; N8-C9-C11-C12 -43°", "energy_above_the_lowest_kj_per_mol": 8.24}
{"conformer": "5", "shape": "C1-O2-C3-O4 -1°; O2-C3-C5-C6 159°; C6-C7-N8-C9 -180°; C7-N8-C9-O10 -156°; N8-C9-C11-C12 -140°", "energy_above_the_lowest_kj_per_mol": 11.23}

### COC(=O)[C@H]1C[C@@H]1NO

{"conformer": "1", "shape": "C1-O2-C3-O4 0°; O2-C3-C5-C6 152°; C6-C7-N8-O9 -161°; C7-N8-O9-H18 120°", "energy_above_the_lowest_kj_per_mol": 0.00}
{"conformer": "2", "shape": "C1-O2-C3-O4 0°; O2-C3-C5-C6 149°; C6-C7-N8-O9 93°; C7-N8-O9-H18 -120°", "energy_above_the_lowest_kj_per_mol": 1.98}
{"conformer": "3", "shape": "C1-O2-C3-O4 0°; O2-C3-C5-C6 150°; C6-C7-N8-O9 -139°; C7-N8-O9-H18 -124°", "energy_above_the_lowest_kj_per_mol": 4.73}
{"conformer": "4", "shape": "C1-O2-C3-O4 0°; O2-C3-C5-C6 150°; C6-C7-N8-O9 -40°; C7-N8-O9-H18 123°", "energy_above_the_lowest_kj_per_mol": 6.77}
{"conformer": "5", "shape": "C1-O2-C3-O4 0°; O2-C3-C5-C6 147°; C6-C7-N8-O9 -25°; C7-N8-O9-H18 -125°", "energy_above_the_lowest_kj_per_mol": 8.99}

### COC(=O)[C@H]1C[C@@H]1Nc1ccnc2c(OC)cncc12

{"conformer": "1", "shape": "C1-O2-C3-O4 0°; O2-C3-C5-C6 151°; C6-C7-N8-C9 -155°; C7-N8-C9-C10 11°; C13-C14-O15-C16 180°", "energy_above_the_lowest_kj_per_mol": 0.00}
{"conformer": "2", "shape": "C1-O2-C3-O4 0°; O2-C3-C5-C6 149°; C6-C7-N8-C9 83°; C7-N8-C9-C10 -11°; C13-C14-O15-C16 180°", "energy_above_the_lowest_kj_per_mol": 2.74}
{"conformer": "3", "shape": "C1-O2-C3-O4 1°; O2-C3-C5-C6 152°; C6-C7-N8-C9 -153°; C7-N8-C9-C10 11°; C13-C14-O15-C16 66°", "energy_above_the_lowest_kj_per_mol": 4.50}
{"conformer": "4", "shape": "C1-O2-C3-O4 1°; O2-C3-C5-C6 150°; C6-C7-N8-C9 -155°; C7-N8-C9-C10 12°; C13-C14-O15-C16 -56°", "energy_above_the_lowest_kj_per_mol": 4.62}
{"conformer": "5", "shape": "C1-O2-C3-O4 1°; O2-C3-C5-C6 -28°; C6-C7-N8-C9 -153°; C7-N8-C9-C10 13°; C13-C14-O15-C16 179°", "energy_above_the_lowest_kj_per_mol": 5.77}

### COC(=O)[C@H]1C[C@@H]1OC(F)(F)F

{"conformer": "1", "shape": "C1-O2-C3-O4 0°; O2-C3-C5-C6 149°; C6-C7-O8-C9 -157°; C7-O8-C9-F10 63°", "energy_above_the_lowest_kj_per_mol": 0.00}
{"conformer": "2", "shape": "C1-O2-C3-O4 0°; O2-C3-C5-C6 146°; C6-C7-O8-C9 84°; C7-O8-C9-F10 54°", "energy_above_the_lowest_kj_per_mol": 1.78}

### COC(=O)[C@H]1C[C@@]2(Br)CCCCC[C@@H]2CCN1

{"conformer": "1", "shape": "C1-O2-C3-O4 0°; O2-C3-C5-C6 51°; hydrogen bond N17-H···O4 2.14 Å", "energy_above_the_lowest_kj_per_mol": 0.00}
{"conformer": "2", "shape": "C1-O2-C3-O4 0°; O2-C3-C5-C6 52°; hydrogen bond N17-H···O4 2.15 Å", "energy_above_the_lowest_kj_per_mol": 3.98}
{"conformer": "3", "shape": "C1-O2-C3-O4 -1°; O2-C3-C5-C6 43°", "energy_above_the_lowest_kj_per_mol": 5.13}
{"conformer": "4", "shape": "C1-O2-C3-O4 2°; O2-C3-C5-C6 -85°", "energy_above_the_lowest_kj_per_mol": 8.98}
{"conformer": "5", "shape": "C1-O2-C3-O4 0°; O2-C3-C5-C6 -168°", "energy_above_the_lowest_kj_per_mol": 9.55}